A distorted molecule, calculated positions (bohr) and forces (hartree/bohr, ±0.00018). Atoms in the order of the SMILES, hydrogens last

# N#CC[C@@H]1C(=O)NC(=O)[C@@H]1CO

Energy above the relaxed shape: 0.0204 hartree

{"atoms": ["N", "C", "C", "C", "C", "O", "N", "C", "O", "C", "C", "O", "H", "H", "H", "H", "H", "H", "H", "H"],
 "positions": [[0.704, 3.716, -5.756], [1.537, 2.893, -3.911], [2.491, 1.82, -1.551], [0.357, 2.009, 0.509], [1.5, 0.935, 3.007], [3.548, 1.427, 3.868], [-0.371, -0.439, 4.198], [-2.406, -1.028, 2.668], [-4.215, -2.253, 3.295], [-1.882, 0.073, 0.057], [-1.501, -2.123, -1.757], [0.579, -3.558, -0.842], [4.068, 2.955, -0.874], [3.185, -0.083, -1.906], [-0.217, 3.713, 0.773], [-0.171, -1.144, 5.955], [-3.528, 1.138, -0.564], [-3.227, -3.249, -1.773], [-1.141, -1.419, -3.663], [0.61, -5.155, -1.693]],
 "forces": [[-0.0004, -0.0001, 0.0002], [0.0025, 0.0002, -0.0023], [-0.0124, 0.0187, 0.0095], [0.0567, -0.1696, -0.0237], [-0.0074, 0.0235, -0.0008], [-0.0004, -0.0046, -0.0018], [0.0015, -0.0011, -0.0031], [0.0004, 0.0014, -0.001], [0.0003, -0.0003, 0.0001], [-0.0018, 0.0223, 0.0039], [0.0057, 0.0051, 0.0002], [0.0001, -0.0007, -0.0002], [0.0018, 0.0001, -0.002], [-0.0057, -0.0006, 0.0057], [-0.0375, 0.1103, 0.015], [0.0008, -0.0012, -0.0005], [-0.0037, -0.0033, 0.0], [-0.0006, 0.0006, 0.0008], [-0.0001, -0.0003, -0.0001], [0.0001, -0.0005, 0.0]]}